Bond dissociation enthalpy by substituent (computed, isolated molecules, 298.15 K, ±0.02 eV)

substituent: molecule; product; bond dissociation enthalpy (eV)
diazomethyl: [N-]=[N+]=CCCCCCl; [CH2]C=[N+]=[N-] + [CH2]CCCl; 3.098
vinyl: C=CCCCCCl; [CH2]C=C + [CH2]CCCl; 3.252
phenyl: ClCCCCc1ccccc1; [CH2]CCCl + [CH2]c1ccccc1; 3.374
ethynyl: C#CCCCCCl; C#C[CH2] + [CH2]CCCl; 3.437
dimethylamino: CN(C)CCCCCl; [CH2]N(C)C + [CH2]CCCl; 3.557
methylthio: CSCCCCCl; [CH2]SC + [CH2]CCCl; 3.566
amino: NCCCCCl; [CH2]N + [CH2]CCCl; 3.577
formyl: O=CCCCCCl; [CH2]C=O + [CH2]CCCl; 3.612
mercapto: SCCCCCl; [CH2]S + [CH2]CCCl; 3.628
cyano: N#CCCCCCl; [CH2]C#N + [CH2]CCCl; 3.637
acetyl: CC(=O)CCCCCl; [CH2]C(C)=O + [CH2]CCCl; 3.652
acetamido: CC(=O)NCCCCCl; [CH2]NC(C)=O + [CH2]CCCl; 3.680
cyclopropyl: ClCCCCC1CC1; [CH2]CCCl + [CH2]C1CC1; 3.756
peroxycarboxy: O=C(CCCCCl)OO; [CH2]C(=O)OO + [CH2]CCCl; 3.759
methoxycarbonyl: COC(=O)CCCCCl; [CH2]C(=O)OC + [CH2]CCCl; 3.760
carboxy: O=C(O)CCCCCl; [CH2]C(=O)O + [CH2]CCCl; 3.760
hydroxy: OCCCCCl; [CH2]O + [CH2]CCCl; 3.773
carbamoyl: NC(=O)CCCCCl; [CH2]C(N)=O + [CH2]CCCl; 3.779
methoxy: COCCCCCl; [CH2]OC + [CH2]CCCl; 3.786
methyl: CCCCCCl; [CH2]C + [CH2]CCCl; 3.853
isopropyl: CC(C)CCCCCl; [CH2]C(C)C + [CH2]CCCl; 3.864
tert-butyl: CC(C)(C)CCCCCl; [CH2]C(C)(C)C + [CH2]CCCl; 3.867
ethyl: CCCCCCCl; [CH2]CC + [CH2]CCCl; 3.869
chloro: ClCCCCCl; [CH2]Cl + [CH2]CCCl; 3.873
aminomethyl: NCCCCCCl; [CH2]CN + [CH2]CCCl; 3.874
hydroxymethyl: OCCCCCCl; [CH2]CO + [CH2]CCCl; 3.887
H: CCCCCl; [CH3] + [CH2]CCCl; 3.894
benzyl: ClCCCCCc1ccccc1; [CH2]CCCl + [CH2]Cc1ccccc1; 3.897
acetoxy: CC(=O)OCCCCCl; [CH2]OC(C)=O + [CH2]CCCl; 3.898
dimethylphosphoryl: CP(C)(=O)CCCCCl; [CH2]P(C)(C)=O + [CH2]CCCl; 3.902
bromo: ClCCCCBr; [CH2]CCCl + [CH2]Br; 3.927
nitro: O=[N+]([O-])CCCCCl; [CH2][N+](=O)[O-] + [CH2]CCCl; 3.967
methylsulfonyloxy: CS(=O)(=O)OCCCCCl; [CH2]OS(C)(=O)=O + [CH2]CCCl; 3.985
dimethoxyphosphoryloxy: COP(=O)(OC)OCCCCCl; [CH2]OP(=O)(OC)OC + [CH2]CCCl; 4.008
fluoro: FCCCCCl; [CH2]F + [CH2]CCCl; 4.012
trifluoromethyl: FC(F)(F)CCCCCl; [CH2]C(F)(F)F + [CH2]CCCl; 4.030
methylsulfonyl: CS(=O)(=O)CCCCCl; [CH2]S(C)(=O)=O + [CH2]CCCl; 4.066